Calculated reaction enthalpies from bond strengths (gas phase, 298.15 K, bond dissociation enthalpies in kcal/mol, machine-learned potential, ±0.6 kcal/mol)

CC(=NO)c1ccc(C)cc1 + OO (hydrogen peroxide) → Cc1ccc(C(CO)=NO)cc1 + O (water); broken C-H in CC(=NO)c1ccc(C)cc1 89.7, O-O in OO (hydrogen peroxide) 50.1; formed C-O in Cc1ccc(C(CO)=NO)cc1 80.9, H-O in O (water) 118.6; ΔH 139.8 - 199.5 = -59.7 kcal/mol